Computed isomers (isolated molecules, 298.15 K)

**C3H4FNO2 (±0.007 eV)**

isomer	relative enthalpy (eV)
O=C(O)/C=N\CF	0.198
O=C(O)/C=N/CF	0.000

**C11H21F2N2O3PS (±0.013 eV)**

isomer	relative enthalpy (eV)
CP(C)[C@H]1CO[C@H](NS(=O)(=O)C2(N)CC2)C[C@H]1C(F)F	0.160
CP(C)[C@H]1CO[C@@H](NS(=O)(=O)C2(N)CC2)C[C@H]1C(F)F	0.000
CP(C)[C@H]1CO[C@H](NS(=O)(=O)C2(N)CC2)C[C@@H]1C(F)F	0.073

**C13H19BClN3O2 (±0.013 eV)**

isomer	relative enthalpy (eV)
OB(O)C[C@H](c1cccnn1)[C@H]1NC[C@H]2CCC[C@]21Cl	0.000
OB(O)C[C@H](c1cccnn1)[C@H]1NC[C@@H]2CCC[C@@]21Cl	0.006

**C14H11NO2S (±0.03 eV)**

isomer	relative enthalpy (eV)
Oc1cc(COc2cncs2)c2ccccc2c1	1.349
COc1ccc(-c2cc(-c3cccs3)no2)cc1	2.568
O=C1NC(=O)[C@H](c2cccs2)[C@H]1c1ccccc1	0.000
O=S(=O)(c1cc[nH]c1)c1ccc2ccccc2c1	1.134
C=Cc1ccncc1Sc1cccc(C(=O)O)c1	0.878
COc1ccc(-c2cc(-c3cccs3)on2)cc1	2.596